**Computed conformers (isolated molecules, atoms numbered as in the SMILES, hydrogens last, ±0.1 kcal/mol)**

**COc1ccc(C/C(O)=C/C(C)=O)cc1**

conformer: shape | energy above the lowest (kcal/mol)
1: C1-O2-C3-C4 1°; C5-C6-C7-C8 90°; C6-C7-C8-O9 -178°; C7-C8-O9-H23 -180°; C8-C10-C11-C12 -179°; hydrogen bond O9-H···O13 1.64 Å | 0.00
2: C1-O2-C3-C4 -180°; C5-C6-C7-C8 -95°; C6-C7-C8-O9 -70°; C7-C8-O9-H23 179°; C8-C10-C11-C12 179°; hydrogen bond O9-H···O13 1.64 Å | 0.84
3: C1-O2-C3-C4 179°; C5-C6-C7-C8 100°; C6-C7-C8-O9 71°; C7-C8-O9-H23 -178°; C8-C10-C11-C12 -179°; hydrogen bond O9-H···O13 1.64 Å | 0.84
4: C1-O2-C3-C4 1°; C5-C6-C7-C8 103°; C6-C7-C8-O9 72°; C7-C8-O9-H23 -178°; C8-C10-C11-C12 -179°; hydrogen bond O9-H···O13 1.64 Å | 0.90

**FC(F)/C=C/Oc1ccccc1**

1: F1-C2-C4-C5 125°; C4-C5-O6-C7 -2°; C5-O6-C7-C8 103° | 0.00
2: F1-C2-C4-C5 120°; C4-C5-O6-C7 -159°; C5-O6-C7-C8 34° | 0.11
3: F1-C2-C4-C5 1°; C4-C5-O6-C7 -159°; C5-O6-C7-C8 32° | 0.76
4: F1-C2-C4-C5 3°; C4-C5-O6-C7 2°; C5-O6-C7-C8 86° | 0.78
5: F1-C2-C4-C5 1°; C4-C5-O6-C7 3°; C5-O6-C7-C8 78° | 0.83

**C=CCc1cccnc1COC**

1: C1-C2-C3-C4 116°; C2-C3-C4-C5 -78°; N8-C9-C10-O11 119°; C9-C10-O11-C12 -69° | 0.00
2: C1-C2-C3-C4 -4°; C2-C3-C4-C5 78°; N8-C9-C10-O11 -125°; C9-C10-O11-C12 69° | 0.38
3: C1-C2-C3-C4 -118°; C2-C3-C4-C5 -74°; N8-C9-C10-O11 124°; C9-C10-O11-C12 -65° | 0.46
4: C1-C2-C3-C4 -118°; C2-C3-C4-C5 78°; N8-C9-C10-O11 -120°; C9-C10-O11-C12 178° | 0.48
5: C1-C2-C3-C4 118°; C2-C3-C4-C5 -69°; N8-C9-C10-O11 -115°; C9-C10-O11-C12 68° | 0.71

**CC(C)/C=C/C=C/C=C/c1ccc(C#N)cc1**

1: C1-C2-C4-C5 -118°; C4-C5-C6-C7 -180°; C6-C7-C8-C9 -179°; C8-C9-C10-C11 -176° | 0.00
2: C1-C2-C4-C5 -2°; C4-C5-C6-C7 -179°; C6-C7-C8-C9 -179°; C8-C9-C10-C11 -173° | 0.27
3: C1-C2-C4-C5 116°; C4-C5-C6-C7 22°; C6-C7-C8-C9 179°; C8-C9-C10-C11 172° | 3.17
4: C1-C2-C4-C5 118°; C4-C5-C6-C7 -180°; C6-C7-C8-C9 26°; C8-C9-C10-C11 -167° | 3.33